Computed forces (±0.009 eV/Å), one bond to hydrogen stretched or pressed. Atoms in the order of the SMILES, hydrogens last

molecule                    bond     relaxed length (Å)  length (Å)  force on H, away from its neighbour (eV/Å)  energy above the relaxed shape (eV)
C#Cc1nccc(C#CC)n1           C5–H13   1.082               1.299       -4.145                                      0.551
FC/C=C/c1cccc(-c2ccccc2)c1  C11–H24  1.083               0.952       6.704                                       0.384